A distorted molecule, computed positions (Å) and forces (eV/Å, ±0.009). Atoms in the order of the SMILES, hydrogens last

# CC(=O)CC=C=CC1CCC1

Energy above the relaxed shape: 1.066 eV

atom x y z Fx Fy Fz
C1 -1.007 -3.190 2.223 0.037 0.010 0.010
C2 -2.289 -2.447 1.959 -0.034 -0.017 -0.021
O3 -3.373 -2.985 2.003 0.033 0.012 0.008
C4 -2.154 -0.978 1.593 0.225 0.102 -0.201
C5 -1.835 -0.865 0.121 4.347 1.593 -1.690
C6 -0.566 -0.414 -0.386 -14.953 -5.662 5.855
C7 0.471 -0.016 -0.782 9.590 3.588 -3.675
C8 0.768 1.414 -1.090 0.327 0.313 -0.131
C9 1.987 2.084 -0.407 -0.017 -0.034 0.012
C10 2.248 2.844 -1.724 -0.005 0.013 0.005
C11 1.423 1.760 -2.449 -0.024 -0.007 -0.050
H12 -1.192 -4.258 2.256 -0.001 -0.011 0.002
H13 -0.599 -2.861 3.180 -0.008 -0.004 -0.006
H14 -0.268 -2.952 1.457 -0.021 -0.006 0.008
H15 -1.358 -0.514 2.174 -0.016 -0.011 0.033
H16 -3.104 -0.492 1.812 0.013 -0.002 -0.008
H17 -2.609 -1.178 -0.571 0.227 0.071 -0.088
H18 1.274 -0.730 -0.945 0.289 0.074 -0.095
H19 -0.124 2.021 -0.937 -0.023 -0.031 0.009
H20 1.806 2.655 0.501 0.009 0.009 0.002
H21 2.770 1.348 -0.218 0.000 -0.001 0.000
H22 3.280 2.990 -2.033 0.002 -0.001 0.000
H23 1.735 3.804 -1.734 -0.004 -0.006 -0.003
H24 0.768 2.057 -3.266 0.020 -0.001 0.018
H25 2.062 0.941 -2.782 -0.010 0.009 0.008